**Conformers (calculated, gas phase, atoms numbered as in the SMILES, hydrogens last, ±0.004 eV)**

**CC(C)[C@@]12CCCN[C@H](CO)C[C@H]1CSO2**

{"conformer": "1", "shape": "C1-C2-C4-C5 171°; N8-C9-C10-O11 -53°; C9-C10-O11-H34 54°; hydrogen bond O11-H···N8 2.28 Å", "relative_energy_ev": 0.000}
{"conformer": "2", "shape": "C1-C2-C4-C5 75°; N8-C9-C10-O11 -179°; C9-C10-O11-H34 73°", "relative_energy_ev": 0.014}
{"conformer": "3", "shape": "C1-C2-C4-C5 171°; N8-C9-C10-O11 63°; C9-C10-O11-H34 -179°", "relative_energy_ev": 0.050}
{"conformer": "4", "shape": "C1-C2-C4-C5 171°; N8-C9-C10-O11 176°; C9-C10-O11-H34 -177°", "relative_energy_ev": 0.087}
{"conformer": "5", "shape": "C1-C2-C4-C5 171°; N8-C9-C10-O11 -177°; C9-C10-O11-H34 -68°", "relative_energy_ev": 0.104}

**CC(C)[C@@]12CCCN[C@@H]1CC[C@@H]2CSc1ccc2cnnnc2c1**

{"conformer": "1", "shape": "C1-C2-C4-C5 -170°; C11-C12-C13-S14 68°; C12-C13-S14-C15 73°; C13-S14-C15-C16 -171°; C2 on C4 axial; C12 on C4 equatorial; C10 on C9 axial", "relative_energy_ev": 0.000}
{"conformer": "2", "shape": "C1-C2-C4-C5 58°; C11-C12-C13-S14 67°; C12-C13-S14-C15 -89°; C13-S14-C15-C16 169°", "relative_energy_ev": 0.111}
{"conformer": "3", "shape": "C1-C2-C4-C5 -166°; C11-C12-C13-S14 179°; C12-C13-S14-C15 -62°; C13-S14-C15-C16 161°; C2 on C4 axial; C12 on C4 equatorial; C10 on C9 axial", "relative_energy_ev": 0.114}
{"conformer": "4", "shape": "C1-C2-C4-C5 -65°; C11-C12-C13-S14 55°; C12-C13-S14-C15 72°; C13-S14-C15-C16 -173°; C2 on C4 axial; C12 on C4 equatorial; C10 on C9 axial", "relative_energy_ev": 0.118}
{"conformer": "5", "shape": "C1-C2-C4-C5 -60°; C11-C12-C13-S14 64°; C12-C13-S14-C15 68°; C13-S14-C15-C16 71°; C2 on C4 axial; C12 on C4 equatorial; C10 on C9 axial", "relative_energy_ev": 0.136}

**CC(C)[C@@]12CCCN[C@@H]1CC[C@H]2CSc1ccc2cnnnc2c1**

{"conformer": "1", "shape": "C1-C2-C4-C5 -83°; C11-C12-C13-S14 -63°; C12-C13-S14-C15 -72°; C13-S14-C15-C16 170°; C2 on C4 equatorial; C12 on C4 axial; C10 on C9 equatorial", "relative_energy_ev": 0.000}
{"conformer": "2", "shape": "C1-C2-C4-C5 -82°; C11-C12-C13-S14 -65°; C12-C13-S14-C15 180°; C13-S14-C15-C16 -3°; C2 on C4 equatorial; C12 on C4 axial; C10 on C9 equatorial", "relative_energy_ev": 0.112}
{"conformer": "3", "shape": "C1-C2-C4-C5 -83°; C11-C12-C13-S14 -65°; C12-C13-S14-C15 93°; C13-S14-C15-C16 -167°; C2 on C4 equatorial; C12 on C4 axial; C10 on C9 equatorial", "relative_energy_ev": 0.113}
{"conformer": "4", "shape": "C1-C2-C4-C5 -179°; C11-C12-C13-S14 -175°; C12-C13-S14-C15 59°; C13-S14-C15-C16 -157°; C2 on C4 equatorial; C12 on C4 axial; C10 on C9 equatorial", "relative_energy_ev": 0.170}
{"conformer": "5", "shape": "C1-C2-C4-C5 -62°; C11-C12-C13-S14 -62°; C12-C13-S14-C15 -60°; C13-S14-C15-C16 -55°; C2 on C4 axial; C12 on C4 axial; C10 on C9 axial", "relative_energy_ev": 0.224}

**CC(C)[C@@]12CCCS[C@@H]1CC[C@@H](C[N+](=O)[O-])CC2**

{"conformer": "1", "shape": "C1-C2-C4-C5 46°; C11-C12-C13-N14 -173°; C12-C13-N14-O15 -115°; C2 on C4 axial; C18 on C4 equatorial; C10 on C9 axial", "relative_energy_ev": 0.000}
{"conformer": "2", "shape": "C1-C2-C4-C5 46°; C11-C12-C13-N14 64°; C12-C13-N14-O15 -95°; C2 on C4 axial; C18 on C4 equatorial; C10 on C9 axial", "relative_energy_ev": 0.043}
{"conformer": "3", "shape": "C1-C2-C4-C5 50°; C11-C12-C13-N14 -59°; C12-C13-N14-O15 -68°; C2 on C4 axial; C18 on C4 equatorial; C10 on C9 axial", "relative_energy_ev": 0.131}
{"conformer": "4", "shape": "C1-C2-C4-C5 -52°; C11-C12-C13-N14 178°; C12-C13-N14-O15 66°", "relative_energy_ev": 0.180}
{"conformer": "5", "shape": "C1-C2-C4-C5 -52°; C11-C12-C13-N14 -64°; C12-C13-N14-O15 -69°", "relative_energy_ev": 0.187}

**CC(C)[C@@]12CCCS[C@@H]1CC[C@H](C[N+](=O)[O-])CC2**

{"conformer": "1", "shape": "C1-C2-C4-C5 67°; C11-C12-C13-N14 171°; C12-C13-N14-O15 117°; C2 on C4 axial; C18 on C4 equatorial; C10 on C9 axial", "relative_energy_ev": 0.000}
{"conformer": "2", "shape": "C1-C2-C4-C5 67°; C11-C12-C13-N14 55°; C12-C13-N14-O15 67°; C2 on C4 axial; C18 on C4 equatorial; C10 on C9 axial", "relative_energy_ev": 0.017}
{"conformer": "3", "shape": "C1-C2-C4-C5 60°; C11-C12-C13-N14 173°; C12-C13-N14-O15 116°", "relative_energy_ev": 0.055}
{"conformer": "4", "shape": "C1-C2-C4-C5 50°; C11-C12-C13-N14 -62°; C12-C13-N14-O15 92°; C2 on C4 axial; C18 on C4 equatorial; C10 on C9 axial", "relative_energy_ev": 0.061}
{"conformer": "5", "shape": "C1-C2-C4-C5 58°; C11-C12-C13-N14 58°; C12-C13-N14-O15 62°", "relative_energy_ev": 0.065}

**CC(C)[C@@]12CCN[C@]1(Br)[C@@H]2NO**

{"conformer": "1", "shape": "C1-C2-C4-C5 -59°; C8-C10-N11-O12 -156°; C10-N11-O12-H27 124°", "relative_energy_ev": 0.000}
{"conformer": "2", "shape": "C1-C2-C4-C5 -57°; C8-C10-N11-O12 101°; C10-N11-O12-H27 -124°", "relative_energy_ev": 0.010}
{"conformer": "3", "shape": "C1-C2-C4-C5 67°; C8-C10-N11-O12 62°; C10-N11-O12-H27 122°", "relative_energy_ev": 0.029}
{"conformer": "4", "shape": "C1-C2-C4-C5 68°; C8-C10-N11-O12 69°; C10-N11-O12-H27 -89°", "relative_energy_ev": 0.061}
{"conformer": "5", "shape": "C1-C2-C4-C5 -59°; C8-C10-N11-O12 -168°; C10-N11-O12-H27 125°", "relative_energy_ev": 0.062}